Relaxed molecules, computed positions (Å). Atoms in the order of the SMILES, hydrogens last

Nc1ccc(CF)cc1

atom x y z
N1 0.87 2.35 1.66
C2 0.47 1.27 0.89
C3 -0.46 1.43 -0.14
C4 -0.90 0.33 -0.86
C5 -0.43 -0.95 -0.59
C6 -0.88 -2.12 -1.40
F7 -0.04 -2.31 -2.50
C8 0.50 -1.11 0.44
C9 0.95 -0.02 1.17
H10 0.80 3.24 1.20
H11 1.77 2.25 2.11
H12 -0.85 2.41 -0.36
H13 -1.63 0.47 -1.65
H14 -0.85 -3.04 -0.82
H15 -1.88 -1.97 -1.79
H16 0.89 -2.09 0.66
H17 1.67 -0.16 1.97

Bonds of each atom but hydrogen, with their lengths:
N1: C2 1.39, H10 1.00, H11 1.01
C2: N1 1.39, C3 1.40, C9 1.40
C3: C2 1.40, C4 1.39, H12 1.08
C4: C3 1.39, C5 1.39, H13 1.08
C5: C4 1.39, C6 1.49, C8 1.40
C6: C5 1.49, F7 1.40, H14 1.09, H15 1.08
F7: C6 1.40
C8: C5 1.40, C9 1.39, H16 1.08
C9: C2 1.40, C8 1.39, H17 1.09

Angles: N1–C2–C3 121°, N1–C2–C9 120°, C3–C2–C9 119°, C2–C3–C4 120°, C3–C4–C5 121°, C4–C5–C6 121°, C4–C5–C8 118°, C6–C5–C8 121°, C5–C6–F7 111°, C5–C8–C9 121°, C2–C9–C8 120°

COC(=S)CC1CC1

atom x y z
C1 0.25 1.27 2.84
O2 0.68 0.90 1.52
C3 0.48 -0.35 1.13
S4 -0.20 -1.53 2.03
C5 0.92 -0.51 -0.30
C6 -0.06 0.15 -1.24
C7 -0.24 -0.42 -2.62
C8 -1.32 -0.58 -1.58
H9 0.50 2.32 2.94
H10 0.77 0.66 3.58
H11 -0.82 1.10 2.94
H12 0.99 -1.57 -0.52
H13 1.91 -0.06 -0.41
H14 -0.13 1.22 -1.14
H15 -0.41 0.27 -3.43
H16 0.34 -1.29 -2.88
H17 -2.23 -0.01 -1.70
H18 -1.46 -1.56 -1.15

Bonds of each atom but hydrogen, with their lengths:
C1: O2 1.44, H9 1.08, H10 1.09, H11 1.09
O2: C1 1.44, C3 1.32
C3: O2 1.32, S4 1.63, C5 1.50
S4: C3 1.63
C5: C3 1.50, C6 1.51, H12 1.08, H13 1.09
C6: C5 1.51, C7 1.50, C8 1.50, H14 1.08
C7: C6 1.50, C8 1.51, H15 1.08, H16 1.08
C8: C6 1.50, C7 1.51, H17 1.08, H18 1.08

Angles: C1–O2–C3 118°, O2–C3–S4 126°, O2–C3–C5 110°, S4–C3–C5 125°, C3–C5–C6 111°, C5–C6–C7 119°, C5–C6–C8 118°, C7–C6–C8 60°, C6–C7–C8 60°, C6–C8–C7 60°